**Isomers, computed (isolated molecules, 298.15 K)**

**C12H10N2 (±0.2 kcal/mol)**

| isomer | relative enthalpy (kcal/mol) |
| --- | --- |
| N#C[C@H]1C=C[C@H](c2ccncc2)C=C1 | 0.2 |
| N#C[C@H]1C=C[C@@H](c2ccncc2)C=C1 | 0.0 |

**C10H11NO (±0.2 kcal/mol)**

| isomer | relative enthalpy (kcal/mol) |
| --- | --- |
| Nc1cccc(/C=C\[C@@H]2CO2)c1 | 1.4 |
| Nc1cccc(/C=C/[C@@H]2CO2)c1 | 0.0 |

**C13H21N5OS (±0.9 kcal/mol)**

| isomer | relative enthalpy (kcal/mol) |
| --- | --- |
| OCC[C@@H]1CCN[C@]2(Sc3nccnn3)CNCC[C@@H]12 | 27.3 |
| CS[C@@H](O[C@H]1NCCC[C@H]1N(C)C)c1ncc(C#N)[nH]1 | 13.4 |
| C=C[C@@H]1CCCN1[C@H](NC(C)=O)c1nc(N(C)C)ns1 | 0.0 |

**C16H21N5O (±0.9 kcal/mol)**

| isomer | relative enthalpy (kcal/mol) |
| --- | --- |
| CN(N)[C@@]1(NO)CCC[C@H]1/C=N/c1cc2ccccc2cn1 | 16.9 |
| CC(=O)N[C@@H]1NCC[C@@H]2CCCC[C@]21C#Cc1ccnnn1 | 15.5 |
| N#C[C@@]1(C/C=C\[C@@H]2CCCCN2)CCc2nnncc2[C@@H]1O | 11.0 |
| C=CO/N=C(\N)c1cnc(C(=C)N)c2c(C(C)(C)C)c[nH]c12 | 0.0 |